Isomers of C12H21NO2, computed (gas phase, 298.15 K, machine-learned potential, ±0.011 eV):

isomer: relative enthalpy (eV)
CCO[C@@]12CCCC[C@@H]1C[C@@H](/C=N\O)C2: 0.060
CCO[C@@]12CCCC[C@H]1C[C@@H](/C=N\O)C2: 0.000
CCO[C@@]12CCCC[C@@H]1C[C@H](/C=N/O)C2: 0.042
CCO[C@@]12CCCC[C@@H]1C[C@@H](/C=N/O)C2: 0.001